Calculated geometry (isolated molecules, Å, at the energy minimum)

**N[C@@]1(CNc2cccc(CCO)c2)OCCS1, C12H18N2O2S**

Rotational constants (GHz): 1.013, 0.163, 0.153

35
N[C@@]1(CNc2cccc(CCO)c2)OCCS1 C12H18N2O2S
C -1.3214 1.1608 0.1553
C 1.0465 -1.6490 -0.4150
H -0.6017 1.9703 0.2054
H 3.6595 -2.1830 -3.1081
C 4.3159 -0.8309 -1.5535
C -1.7870 -1.1942 -0.0223
H 3.8617 -1.5462 1.3269
H -2.3890 3.5652 0.0273
H 0.8200 -1.8460 -1.4677
H -3.8603 -1.7168 -0.0201
C -0.8555 -0.1580 0.0452
N 0.5226 -0.3783 0.0465
H -4.2148 2.5107 2.2270
O 3.0357 -0.5501 -1.0202
H 2.4082 -0.7770 1.5850
C 2.5556 -1.6421 -0.2289
H -3.7489 4.1976 1.9796
H -1.4658 -2.2199 -0.1226
H -4.0621 3.0395 -0.1755
H 0.6380 -2.4560 0.1895
S 3.3421 -3.1571 -0.9138
H -4.6609 0.6118 0.1817
C -2.6783 1.4515 0.2016
C -3.4185 3.1673 1.8624
H 5.0779 -0.8187 -0.7681
C 4.2216 -2.2095 -2.1770
O -2.2582 3.0380 2.6628
C -3.1447 2.8685 0.3911
H 1.0338 0.3942 -0.3553
H 4.5350 -0.0516 -2.2797
H -1.9222 2.1453 2.5426
C -3.6002 0.4010 0.1459
N 2.8663 -1.5744 1.1621
C -3.1488 -0.9044 0.0340
H 5.1979 -2.6587 -2.3439

**N[C@@]1(CO)CC[C@H](C(=O)CCCO)C[C@H](C(F)(F)F)CC1, C14H24F3NO3**

Rotational constants (GHz): 0.318, 0.206, 0.138

45
N[C@@]1(CO)CC[C@H](C(=O)CCCO)C[C@H](C(F)(F)F)CC1 C14H24F3NO3
C -0.7368 1.7271 -1.7868
C 0.2986 -0.6920 -0.2917
O -1.8561 -1.2676 1.9282
C -0.0940 3.5789 1.5579
H 0.7394 -1.6834 -0.1671
H -0.6743 -0.8614 -0.7592
H 1.0483 0.0435 1.5764
H 2.0421 2.3324 -2.1932
F 0.4806 3.3018 2.7379
H 0.1515 3.5936 -1.1830
C 0.0661 -0.1118 1.1159
H -1.5356 -3.7188 1.0604
H 1.8539 0.7791 -0.6113
H -0.5167 0.6394 -4.1512
N 1.5105 1.8362 -2.8960
F 0.5267 4.6645 1.0728
C -0.6452 -1.2027 1.8984
H -1.2056 2.1835 -2.6637
H -1.3819 -3.3321 3.4695
H 0.1859 -4.1386 3.5327
H -1.4687 1.0125 -1.4052
C 0.2340 -2.2076 2.6069
H 1.8812 -0.5386 -1.7451
H -1.2769 -5.2433 1.9250
H 0.1682 -4.9805 0.1192
C 0.4969 0.9664 -2.2835
H 1.8009 0.0294 -4.1100
F -1.3602 3.9329 1.8136
O 1.1062 -0.6359 -4.0267
H -0.6520 -0.7195 -3.0310
H 1.0714 2.5335 -3.4863
H 1.0684 2.2042 0.5540
C -0.5211 2.8412 -0.7690
C -0.7274 1.1911 1.2027
H 1.1342 -2.3763 2.0152
C -0.4650 -3.5219 2.9123
C 1.2102 0.1325 -1.2106
O 0.3847 -4.5015 0.9198
C 0.0318 0.0375 -3.4156
C -0.0015 2.4078 0.6065
H 0.5622 -1.7208 3.5312
H -1.7030 1.0625 0.7358
C -0.8188 -4.2888 1.6559
H -1.4826 3.3374 -0.6207
H -0.9304 1.3741 2.2583

**N[C@@]1(CO)CCN[C@@]1(S)/C=N/O, C6H13N3O2S**

Rotational constants (GHz): 1.028, 0.730, 0.632

25
N[C@@]1(CO)CCN[C@@]1(S)/C=N/O C6H13N3O2S
O 1.1648 0.1153 3.5923
H 0.4560 -2.3208 -0.9067
H -0.4419 0.5904 -2.4822
N 0.2701 -1.6864 -0.1399
N -1.9077 0.1220 0.2405
H -0.9154 0.6157 2.5825
H 1.6226 1.2558 -1.2633
H -2.5747 0.8416 -1.6184
S -0.3893 2.3232 -0.0363
C 1.6592 0.1813 -1.0525
H 1.9353 -0.3204 -1.9818
H -1.5270 2.6387 0.5941
O 2.6756 -0.1259 -0.1255
H -2.7588 -0.8943 -1.3860
C -0.5194 0.5349 0.4018
N 1.0398 0.1153 2.2012
H 2.3538 0.1038 0.7572
C -0.7003 -0.2477 -1.8359
C -2.0984 -0.0485 -1.2135
H 2.0851 -0.1221 3.7283
H -0.6281 -1.1609 -2.4261
C 0.2678 -0.3145 -0.6488
H 1.0349 -1.7996 0.5150
C -0.1449 0.4050 1.8446
H -1.9591 -0.8021 0.6593

**N[C@@]1(CO)CCN[C@@]1(S)/C=N\O, C6H13N3O2S**

Rotational constants (GHz): 0.999, 0.736, 0.648

25
N[C@@]1(CO)CCN[C@@]1(S)/C=N\O C6H13N3O2S
O -1.7974 -1.2050 2.2065
H -1.4291 2.1829 -1.1455
H 2.4011 0.5616 -0.8763
C 0.2453 -0.1848 2.0485
C 0.4506 -0.3175 -0.5029
H -1.7557 1.5098 1.0274
H 1.6285 -1.9430 -1.8050
N -1.3798 0.7721 0.4450
H 1.2181 -0.0649 2.5075
H -2.4359 0.7490 -1.3737
C 0.0254 0.5307 0.7391
H -1.0456 -1.7320 -0.5310
N -0.0407 -1.6905 -0.4270
H 0.1804 -2.1116 0.4687
H 0.3885 1.1374 -2.1006
H -1.9133 -0.6254 1.4196
C -1.4824 1.1053 -0.9909
H 0.4810 2.5577 1.8827
H -0.5653 -0.3024 -2.4128
C -0.2763 0.4083 -1.6432
O 2.2321 -1.1914 -1.8588
N -0.5364 -0.9640 2.7037
H 2.4202 -0.8554 0.1800
C 1.9580 -0.4185 -0.7143
S 1.0287 2.0914 0.7533

**N[C@@]1(CO)CCN[C@]1(S)/C=N/O, C6H13N3O2S**

Rotational constants (GHz): 0.976, 0.659, 0.596

25
N[C@@]1(CO)CCN[C@]1(S)/C=N/O C6H13N3O2S
H -0.4688 -0.3777 2.8816
H -1.1191 1.4336 0.5724
H -0.6533 -2.5722 -0.3571
H 1.7933 -1.4037 -1.9964
C -1.2422 -0.1847 -1.5279
H -1.0622 -2.0928 1.1361
H 2.6379 3.4429 -0.0546
C -0.7010 -0.5481 -0.1515
C 0.8480 -0.4173 -0.0241
H -1.0291 0.8565 -1.7663
N 1.0343 -0.4767 1.4099
H 1.3209 0.9623 -1.7491
S 1.7882 -1.8257 -0.7247
C -1.1413 0.4138 0.9534
O 2.2859 2.8381 -0.7116
C 1.3605 0.8434 -0.6687
H 0.2221 1.1905 2.4619
O -2.6411 -0.3413 -1.5657
H -2.1551 0.1971 1.2798
N 1.8531 1.7580 0.0654
N -1.1963 -1.8841 0.1548
H -2.8118 -1.1453 -1.0582
C -0.0913 0.2283 2.0578
H -0.7578 -0.8174 -2.2850
H 1.9263 -0.0776 1.6678

**N[C@@]1(CO[C@@H]2CCCN2)CCN[C@@H]1C(=O)O, C10H19N3O3**

Rotational constants (GHz): 1.035, 0.291, 0.259

35
N[C@@]1(CO[C@@H]2CCCN2)CCN[C@@H]1C(=O)O C10H19N3O3
C -0.1001 -0.4682 -0.6143
H -4.2272 1.0025 0.7606
O -1.0951 -0.3158 -3.3840
C -2.1630 0.2869 0.6513
C -3.2515 1.3087 0.3883
H -3.7517 -0.1054 -2.0890
H 3.9043 -0.6324 2.8656
O -3.2070 -0.6206 -2.7268
H 0.6325 -0.1736 -1.3683
N -3.2713 1.3774 -1.0840
O 0.5361 -0.7256 0.6230
H -1.4575 1.9294 -2.0885
C -1.9274 1.0727 -1.6049
N -0.4201 1.8794 0.1111
H -2.9785 2.2655 0.8330
H -3.6015 2.2713 -1.4158
H 0.2273 2.2034 -0.5995
H 4.6849 -1.0334 0.6234
H 1.4647 -2.4249 -0.0472
H 4.1490 0.6450 0.4916
C 3.1710 -0.5087 2.0722
H -2.5256 -0.7219 0.4446
H 0.1559 1.6163 0.9037
C -1.0859 0.6651 -0.3691
H 3.0911 -1.2645 -1.0410
C -2.0176 -0.0226 -2.6705
H 1.4710 -1.8109 2.6151
H -1.7786 0.3151 1.6678
H -0.6122 -1.3722 -0.9632
C 3.8169 -0.3713 0.6975
N 2.7502 -0.7730 -0.2315
H 2.5666 0.3705 2.2936
H 2.8629 -2.6388 1.8934
C 1.7195 -1.5012 0.4805
C 2.2678 -1.7243 1.8814